Tautomeric equilibria, computed (isolated molecules, 298.15 K, ±0.03 eV):

tautomer A	tautomer B	ΔH (A to B) (eV)	ΔG (A to B) (eV)
C=CC(CC(=O)O)CC(C=C)OC(C)=O	C=CC(C=C(O)O)CC(C=C)OC(C)=O	1.036	1.054
C=CC(CC(=O)O)CC(C=C)OC(C)=O	C=CC(C=C(O)O)CC(C=C)OC(=C)O	2.266	2.367
C=CC(CC(=O)O)CC(C=C)OC(C)=O	C=CC(CC(=O)O)CC(C=C)OC(=C)O	1.189	1.238
C=CC(CC(=O)O)CC(C=C)SC	C=CC(C=C(O)O)CC(C=C)SC	1.155	1.218
C=CC(CC(C)=O)CC(C=C)[Si](C)(C)C	C=CC(C=C(C)O)CC(C=C)[Si](C)(C)C	0.505	0.518
C=CC(CC(C)=O)CC(C=C)[Si](C)(C)C	C=CC(CC(=C)O)CC(C=C)[Si](C)(C)C	0.533	0.542
C=CC(CC(C=C)B(O)O)OC(C)=O	C=CC(CC(C=C)B(O)O)OC(=C)O	1.252	1.265